Reaction thermochemistry, calculated (gas phase, 298.15 K, ±2 to 4 kJ/mol):

reaction,type,heat of reaction (kJ/mol),ΔG (kJ/mol),log10 K
C=CCC(=O)N(C)CBr + O ⇌ CN(CBr)C(=O)CCCO,addition of water to the C=C bond,-43,7,-1.2
C#CCOC(=O)OCc1ccccc1 + O ⇌ C#CCOC(=O)O + OCc1ccccc1,hydrolysis of the C(=O)-O bond,18,7,-1.3
CSCCCC(=O)O + CO ⇌ COC(=O)CCCSC + O,esterification with methanol,-22,-16,2.8
N#CCC=C(Oc1ccccc1)C1CC1 + O ⇌ NC(=O)CC=C(Oc1ccccc1)C1CC1,addition of water to the C≡N bond,-76,-28,4.9
COCCc1cccc(C=O)c1 + CO ⇌ COCCc1cccc(C(O)OC)c1,addition of methanol to the carbonyl group,-32,20,-3.5
CCc1nc(C(F)(F)F)c2ccc(SC)c(N)c2n1 + C ⇌ CCc1nc(C)c2ccc(SC)c(N)c2n1 + FC(F)F,exchange of groups with methane,-6,-15,2.6
CS(=O)CCN + C ⇌ CCN + CS(C)=O,exchange of groups with methane,17,8,-1.3
CC1CCC(C2CCC2)C1 + ClCl ⇌ CC1(Cl)CCC(C2CCC2)C1 + Cl,chlorination of a saturated carbon,-144,-139,24.4
C=CC(CC1CCC1)N=O + ClCl ⇌ C=CC(CC1(Cl)CCC1)N=O + Cl,chlorination of a saturated carbon,-135,-130,22.7
NCN1CC(S)CC1=O + ClCl ⇌ NCN1C(=O)CC(S)C1Cl + Cl,chlorination of a saturated carbon,-138,-136,23.8
c1[nH]cc2c1CCNC2 + ClCl ⇌ ClC1CNCc2c[nH]cc21 + Cl,chlorination of a saturated carbon,-136,-134,23.4